# Computed reaction enthalpies from bond strengths (gas phase, 298.15 K, bond dissociation enthalpies in kJ/mol, machine-learned potential, ±2 kJ/mol)

NC(=O)CC#CCCO + CCl → CCC#CCCO + NC(=O)Cl; broken C-C in NC(=O)CC#CCCO 322.7, C-Cl in CCl 349.7; formed C-C in CCC#CCCO 329.4, C-Cl in NC(=O)Cl 353.2; ΔH 672.4 - 682.6 = -10.2 kJ/mol

C#CCCC(Br)CF + O → C#CCO + CC(Br)CF; broken C-C in C#CCCC(Br)CF 324.9, O-H in O 496.4; formed C-O in C#CCO 337.1, C-H in CC(Br)CF 420.0; ΔH 821.3 - 757.1 = 64.2 kJ/mol

CC(=O)NCC(C)C + OO → O + CC(C)CNC(=O)CO; broken H-C in CC(=O)NCC(C)C 411.9, O-O in OO 209.5; formed H-O in O 496.4, C-O in CC(C)CNC(=O)CO 385.6; ΔH 621.4 - 882.0 = -260.6 kJ/mol